Conformers, computed (gas phase, atoms numbered as in the SMILES, hydrogens last, ±0.004 eV)

CC(=O)N1C[C@@H]2CCC[C@@H]2C[C@H]1C:

conformer,shape,energy above the lowest (eV)
1,C1-C2-N4-C5 -6°,0.000
2,C1-C2-N4-C5 9°,0.009
3,C1-C2-N4-C5 -178°,0.019
4,C1-C2-N4-C5 175°,0.025
5,C1-C2-N4-C5 175°,0.084

CC(=O)N1C[C@@H]2CCCC[C@@H]2O1:

conformer,shape,energy above the lowest (eV)
1,C1-C2-N4-C5 -154°; C5 on C6 equatorial; O12 on C11 axial,0.000
2,C1-C2-N4-C5 -160°; C5 on C6 axial; O12 on C11 equatorial,0.083
3,C1-C2-N4-C5 -153°,0.126
4,C1-C2-N4-C5 43°; C5 on C6 equatorial; O12 on C11 axial,0.196

CC(=O)N1C[C@@H]2CCO[C@@H]21:

conformer,shape,energy above the lowest (eV)
1,C1-C2-N4-C5 167°,0.000
2,C1-C2-N4-C5 26°,0.089
3,C1-C2-N4-C5 -163°,0.179
4,C1-C2-N4-C5 29°,0.268

CC(=O)N1C[C@@H]2CCO[C@H]21:

conformer,shape,energy above the lowest (eV)
1,C1-C2-N4-C5 154°,0.000
2,C1-C2-N4-C5 -41°,0.075
3,C1-C2-N4-C5 -154°,0.133

CC(=O)N1CC[C@@H](C(=O)Nc2ccccc2C(N)=O)[C@@H]1F:

conformer,shape,energy above the lowest (eV)
1,C1-C2-N4-C5 -175°; C6-C7-C8-O9 110°; C7-C8-N10-C11 178°; C8-N10-C11-C12 -9°; C15-C16-C17-N18 22°; hydrogen bond N10-H···O19 1.80 Å,0.000
2,C1-C2-N4-C5 179°; C6-C7-C8-O9 168°; C7-C8-N10-C11 178°; C8-N10-C11-C12 17°; C15-C16-C17-N18 -23°; hydrogen bond N10-H···O19 1.80 Å,0.001
3,C1-C2-N4-C5 -174°; C6-C7-C8-O9 109°; C7-C8-N10-C11 179°; C8-N10-C11-C12 11°; C15-C16-C17-N18 -21°; hydrogen bond N10-H···O19 1.79 Å,0.002
4,C1-C2-N4-C5 179°; C6-C7-C8-O9 -3°; C7-C8-N10-C11 -179°; C8-N10-C11-C12 6°; C15-C16-C17-N18 -22°; hydrogen bond N10-H···O19 1.79 Å,0.019
5,C1-C2-N4-C5 4°; C6-C7-C8-O9 7°; C7-C8-N10-C11 -176°; C8-N10-C11-C12 -14°; C15-C16-C17-N18 22°; hydrogen bond N10-H···O19 1.80 Å,0.040

CC(=O)N1CC[C@@H]([C@H](O)N(C)C)OC1:

conformer,shape,energy above the lowest (eV)
1,C1-C2-N4-C5 9°; C6-C7-C8-O9 177°; C7-C8-O9-H24 -43°; C7-C8-N10-C11 78°; hydrogen bond O9-H···O13 2.20 Å,0.000
2,C1-C2-N4-C5 -8°; C6-C7-C8-O9 -60°; C7-C8-O9-H24 -167°; C7-C8-N10-C11 44°,0.017
3,C1-C2-N4-C5 10°; C6-C7-C8-O9 -64°; C7-C8-O9-H24 -165°; C7-C8-N10-C11 43°,0.017
4,C1-C2-N4-C5 1°; C6-C7-C8-O9 173°; C7-C8-O9-H24 -39°; C7-C8-N10-C11 -168°; hydrogen bond O9-H···O13 2.13 Å,0.018
5,C1-C2-N4-C5 -4°; C6-C7-C8-O9 170°; C7-C8-O9-H24 -39°; C7-C8-N10-C11 -166°; hydrogen bond O9-H···O13 2.09 Å,0.041